**Computed binding of pairs of molecules (isolated molecules, best geometry found, against the relaxed molecules far apart, ±0.004 eV)**

| pair | binding energy (eV) | closest contact |
| --- | --- | --- |
| Br with CBr | 0.141 | H···Br 2.58 Å |
| CP(C)CN with CN | 0.174 | H···N 2.24 Å |
| c1ccsc1 with OCCO | 0.202 | C···H 2.44 Å |
| CP(C)/C=C/Cl with CC(C)=O | 0.227 | H···O 2.60 Å |
| CC(C)=O with C1CO1 | 0.261 | O···H 2.57 Å |
| NC(=O)/C=C/O with N | 0.358 | H···N 2.06 Å |